## Electron affinities of radicals, calculated (isolated molecules, 298.15 K, from a machine-learned potential, ±2 kJ/mol)

radical: anion | electron affinity (kJ/mol)
CSC1CCCC([N]C(C)=O)O1: CSC1CCCC([N-]C(C)=O)O1 | 286.3
[CH2]C(=O)NC1CCCC(SC)O1: [CH2-]C(=O)NC1CCCC(SC)O1 | 177.3
CS[N]C(=S)NN: CS[N-]C(=S)NN | 248.3
CSNC(=S)[N]N: CSNC(=S)[N-]N | 225.7
CSNC(=S)N[NH]: CSNC(=S)N[NH-] | 157.6
C=CCC([CH]C(=O)O)=NO: C=CCC([CH-]C(=O)O)=NO | 219.0
C=CCC(CC([O])=O)=NO: C=CCC(CC(=O)[O-])=NO | 355.5
C=C(C)B[CH]S(C)(=O)=O: C=C(C)B[CH-]S(C)(=O)=O | 318.7
[NH]Cc1ccc([N+](=O)[O-])o1: [NH-]Cc1ccc([N+](=O)[O-])o1 | 161.9
[C]#Cc1cc(C(=NO)N(CN)C(C#C)CCc2ccn[nH]2)cnn1: [C-]#Cc1cc(C(=NO)N(CN)C(C#C)CCc2ccn[nH]2)cnn1 | 373.7
C#Cc1cc(C(=N[O])N(CN)C(C#C)CCc2ccn[nH]2)cnn1: C#Cc1cc(C(=N[O-])N(CN)C(C#C)CCc2ccn[nH]2)cnn1 | 282.9
[C]#CC(CCc1ccn[nH]1)N(CN)C(=NO)c1cnnc(C#C)c1: [C-]#CC(CCc1ccn[nH]1)N(CN)C(=NO)c1cnnc(C#C)c1 | 379.5
C#Cc1cc(C(=NO)N(CN)C(C#C)CCC2=CC=N[N]2)cnn1: C#Cc1cc(C(=NO)N(CN)C(C#C)CCc2ccn[n-]2)cnn1 | 335.8